## Bonds broken and formed, computed (gas phase, 298.15 K, bond dissociation enthalpies in kcal/mol, from a machine-learned potential, ±0.5 kcal/mol)

NS(=O)(=O)CCCl + CCl → CC(Cl)CS(N)(=O)=O + Cl
Broken: C-H in NS(=O)(=O)CCCl 96.9, C-Cl in CCl 83.6
Formed: C-C in CC(Cl)CS(N)(=O)=O 87.7, H-Cl in Cl 103.0
ΔH = 180.5 - 190.7 = -10.2 kcal/mol